## Calculated vibrations (gas phase, harmonic)

### CP(C)[C@@H]1C[C@H]1/C=C\OC(F)(F)F, C8H12F3OP

Frequencies (harmonic, cm-1): 7, 19, 49, 57, 101, 115, 156, 187, 197, 208, 240, 264, 301, 323, 375, 433, 447, 531, 564, 625, 631, 681, 709, 729, 734, 747, 823, 849, 864, 887, 912, 922, 925, 960, 966, 982, 1069, 1074, 1098, 1119, 1194, 1206, 1221, 1257, 1277, 1286, 1316, 1323, 1330, 1371, 1458, 1466, 1468, 1477, 1480, 1492, 1736, 3024, 3026, 3112, 3112, 3116, 3126, 3127, 3139, 3177, 3186, 3231, 3236
Zero-point energy: 501.6 kJ/mol
Entropy at 298.15 K (vibrations below 60 cm^-1 counted as 60): 511.5 J/(mol K)
Rotational constants (GHz): 1.508, 0.255, 0.237

### CP(C)[C@@H]1C[C@H]1/C=C\S, C7H13PS

Frequencies (harmonic, cm-1): 17, 51, 73, 139, 142, 192, 196, 212, 246, 261, 299, 322, 384, 486, 566, 667, 694, 716, 728, 739, 822, 853, 866, 886, 914, 944, 951, 965, 972, 994, 1071, 1084, 1113, 1156, 1222, 1263, 1278, 1316, 1330, 1351, 1425, 1464, 1468, 1477, 1479, 1490, 1664, 2719, 3024, 3027, 3112, 3113, 3119, 3124, 3128, 3138, 3148, 3157, 3193, 3229
Zero-point energy: 473.6 kJ/mol
Entropy at 298.15 K (vibrations below 60 cm^-1 counted as 60): 454.1 J/(mol K)
Rotational constants (GHz): 2.029, 0.576, 0.485

### CP(C)[C@@H]1C[C@@H]1/C=C\c1ccc(C(F)(F)F)cc1, C14H16F3P

Frequencies (harmonic, cm-1): 9, 17, 34, 44, 63, 86, 116, 137, 188, 200, 207, 217, 226, 251, 256, 290, 326, 342, 374, 406, 417, 419, 492, 568, 571, 584, 612, 639, 663, 689, 698, 729, 741, 751, 785, 811, 825, 845, 857, 872, 875, 891, 911, 934, 965, 980, 984, 993, 997, 1036, 1059, 1074, 1090, 1128, 1130, 1153, 1174, 1204, 1204, 1212, 1227, 1273, 1312, 1314, 1330, 1333, 1345, 1354, 1358, 1435, 1464, 1467, 1468, 1476, 1481, 1490, 1558, 1617, 1665, 1686, 3020, 3025, 3108, 3110, 3112, 3123, 3127, 3135, 3152, 3170, 3176, 3184, 3194, 3208, 3213, 3231
Zero-point energy: 701.6 kJ/mol
Entropy at 298.15 K (vibrations below 60 cm^-1 counted as 60): 578.8 J/(mol K)
Rotational constants (GHz): 0.843, 0.141, 0.133

### CP(C)/C=C\[C@@H]1C[C@@H]1CC#N, C9H14NP

Frequencies (harmonic, cm-1): 31, 52, 58, 102, 130, 153, 202, 219, 225, 245, 274, 290, 362, 369, 383, 497, 555, 582, 684, 716, 726, 737, 808, 834, 842, 866, 894, 913, 934, 953, 971, 997, 1003, 1028, 1070, 1124, 1139, 1156, 1226, 1255, 1263, 1316, 1319, 1331, 1345, 1410, 1434, 1467, 1468, 1475, 1477, 1484, 1500, 1656, 2296, 3023, 3025, 3066, 3104, 3111, 3112, 3112, 3128, 3131, 3133, 3136, 3172, 3187, 3233
Zero-point energy: 547.4 kJ/mol
Entropy at 298.15 K (vibrations below 60 cm^-1 counted as 60): 475.8 J/(mol K)
Rotational constants (GHz): 1.400, 0.609, 0.469

### CP(C)/C=C/[C@@H]1C[C@H]1CO, C8H15OP

Frequencies (harmonic, cm-1): 20, 64, 71, 107, 113, 169, 198, 209, 248, 254, 260, 306, 322, 358, 426, 465, 550, 689, 722, 781, 791, 811, 832, 860, 891, 901, 925, 966, 968, 983, 998, 1054, 1075, 1095, 1117, 1125, 1176, 1222, 1237, 1246, 1314, 1327, 1333, 1336, 1373, 1413, 1454, 1467, 1468, 1477, 1482, 1506, 1515, 1669, 2998, 3023, 3025, 3096, 3104, 3110, 3111, 3126, 3129, 3129, 3137, 3148, 3167, 3238, 3832
Zero-point energy: 562.9 kJ/mol
Entropy at 298.15 K (vibrations below 60 cm^-1 counted as 60): 470.6 J/(mol K)
Rotational constants (GHz): 2.682, 0.396, 0.384

### CP(C)/C=C\[C@@H]1C[C@H]1CO, C8H15OP

Frequencies (harmonic, cm-1): 22, 31, 84, 114, 146, 184, 203, 214, 223, 248, 283, 313, 341, 380, 485, 496, 565, 686, 722, 725, 738, 806, 831, 871, 889, 893, 930, 968, 972, 981, 998, 1042, 1071, 1090, 1123, 1135, 1175, 1217, 1238, 1270, 1311, 1315, 1329, 1357, 1394, 1416, 1454, 1466, 1468, 1477, 1481, 1501, 1515, 1660, 3001, 3024, 3026, 3098, 3102, 3112, 3112, 3126, 3128, 3129, 3141, 3162, 3168, 3233, 3824
Zero-point energy: 563.6 kJ/mol
Entropy at 298.15 K (vibrations below 60 cm^-1 counted as 60): 464.4 J/(mol K)
Rotational constants (GHz): 1.898, 0.526, 0.459